Geometry, calculated (gas phase, Å, at the energy minimum)

CC(=O)O[C@@H](CB(O)O)[C@H]1CO1, C6H11BO5

Rotational constants (GHz): 1.428, 0.568, 0.446

23
CC(=O)O[C@@H](CB(O)O)[C@H]1CO1 C6H11BO5
C 1.2199 -0.3915 -3.3719
C 1.1547 -0.5641 -1.8844
O 1.8743 -1.2770 -1.2329
O 0.1764 0.2010 -1.3586
C 0.0134 0.1471 0.0779
C -0.5520 1.4832 0.5123
B -0.5563 1.8006 2.0676
O -0.6754 3.1184 2.4022
O -0.4403 0.8929 3.0679
C -0.8913 -1.0202 0.3712
C -0.3406 -2.3198 0.7435
O -0.9178 -1.4547 1.7381
H 1.4235 0.6504 -3.6096
H 0.2598 -0.6492 -3.8135
H 2.0006 -1.0266 -3.7737
H 0.9892 -0.0409 0.5270
H -1.5682 1.5925 0.1214
H 0.0306 2.2702 0.0297
H -0.6949 3.2304 3.3551
H -0.4526 -0.0266 2.7704
H -1.8699 -0.9744 -0.0947
H 0.7332 -2.4259 0.7969
H -0.9162 -3.2157 0.5582

CC(C)(CCl)[C@H]1C[C@@H](OCc2ccccc2C(F)F)C1, C16H21ClF2O

Rotational constants (GHz): 0.555, 0.125, 0.121

41
CC(C)(CCl)[C@H]1C[C@@H](OCc2ccccc2C(F)F)C1 C16H21ClF2O
C -0.2933 -2.5945 2.9768
C -1.4843 -2.3638 2.0448
C -2.6552 -1.8189 2.8575
C -1.8191 -3.7329 1.4569
Cl -3.2268 -3.7216 0.3494
C -1.1635 -1.3910 0.9122
C -0.5615 0.0029 1.2151
C 0.2269 -0.1406 -0.1043
O 1.5781 0.2547 -0.1171
C 1.7379 1.6642 -0.0375
C 1.2467 2.3817 -1.2712
C 0.1772 3.2656 -1.1796
C -0.3006 3.9346 -2.3033
C 0.2902 3.7132 -3.5386
C 1.3593 2.8284 -3.6474
C 1.8402 2.1691 -2.5235
C 3.0216 1.2464 -2.6367
F 4.1275 1.8494 -2.1023
F 3.3132 0.9871 -3.9366
C 0.0255 -1.6546 -0.0427
H 0.0006 -1.6684 3.4684
H -0.5619 -3.3088 3.7560
H 0.5733 -2.9880 2.4459
H -2.3844 -0.8642 3.3095
H -3.5313 -1.6652 2.2292
H -2.9259 -2.5074 3.6597
H -2.0626 -4.4407 2.2460
H -0.9827 -4.1168 0.8770
H -2.0680 -1.2608 0.3164
H -1.2450 0.8422 1.3271
H 0.1325 -0.0279 2.0556
H -0.3159 0.3081 -0.9414
H 2.8038 1.8289 0.1067
H 1.2089 2.0523 0.8386
H -0.2863 3.4306 -0.2153
H -1.1314 4.6195 -2.2116
H -0.0754 4.2250 -4.4171
H 1.8245 2.6508 -4.6052
H 2.8824 0.3008 -2.1200
H -0.1675 -2.1848 -0.9722
H 0.8724 -2.1050 0.4747

CC(C)(CCl)[C@H]1C[C@H](OCc2ccccc2C(F)F)C1, C16H21ClF2O

Rotational constants (GHz): 0.566, 0.148, 0.137

41
CC(C)(CCl)[C@H]1C[C@H](OCc2ccccc2C(F)F)C1 C16H21ClF2O
C -2.7185 2.7625 -1.0930
C -1.2869 2.3111 -1.3705
C -0.4459 2.4898 -0.1030
C -0.6403 3.2173 -2.4167
Cl -1.4524 3.1874 -4.0128
C -1.3060 0.8631 -1.8700
C 0.0680 0.1656 -2.0679
C -0.1672 -0.6123 -0.7747
O 0.1603 -1.9801 -0.8737
C -0.1393 -2.7000 0.3058
C 0.6549 -2.2525 1.5114
C -0.0098 -1.9949 2.7085
C 0.6850 -1.6026 3.8466
C 2.0658 -1.4553 3.7962
C 2.7413 -1.7022 2.6080
C 2.0451 -2.0988 1.4694
C 2.8142 -2.3073 0.1966
F 4.0382 -2.8401 0.4679
F 3.0495 -1.1033 -0.4033
C -1.6597 -0.2238 -0.8163
H -3.3319 2.6824 -1.9893
H -3.1675 2.1467 -0.3139
H -2.7390 3.7999 -0.7559
H -0.8524 1.9038 0.7207
H -0.4493 3.5362 0.2052
H 0.5909 2.1895 -0.2573
H 0.3908 2.9272 -2.5998
H -0.6654 4.2533 -2.0869
H -1.9392 0.8303 -2.7542
H 0.9662 0.7785 -2.1179
H 0.0490 -0.5089 -2.9219
H 0.3480 -0.1649 0.0786
H 0.0754 -3.7433 0.0729
H -1.2066 -2.6246 0.5394
H -1.0860 -2.1047 2.7458
H 0.1503 -1.4088 4.7657
H 2.6147 -1.1489 4.6748
H 3.8154 -1.5961 2.5586
H 2.3183 -2.9446 -0.5282
H -2.2523 -1.0237 -1.2595
H -2.1255 0.0970 0.1147

CC/C(O)=C\C(=O)C[C@@H]1CO1, C8H12O3

Rotational constants (GHz): 2.010, 0.585, 0.500

23
CC/C(O)=C\C(=O)C[C@@H]1CO1 C8H12O3
C -1.1857 1.2235 -2.7933
C -0.8199 2.0975 -1.5930
C 0.3875 1.5706 -0.8939
O 1.5202 2.1349 -1.3727
C 0.4285 0.6374 0.0814
C -0.7447 -0.0338 0.6363
O -1.8807 0.0757 0.2013
C -0.4680 -0.9413 1.8260
C 0.4109 -2.1029 1.4524
C 1.3227 -2.7109 2.4180
O 1.8192 -1.8461 1.3915
H -0.3486 1.1440 -3.4853
H -2.0310 1.6536 -3.3272
H -1.4639 0.2270 -2.4571
H -1.6537 2.1237 -0.8975
H -0.5879 3.1103 -1.9211
H 2.2798 1.7341 -0.9378
H 1.3887 0.3540 0.4965
H 0.0264 -0.3719 2.6155
H -1.4275 -1.3054 2.1908
H 0.0515 -2.7231 0.6380
H 1.6038 -3.7501 2.3122
H 1.3724 -2.3009 3.4191

OB(O)c1ccccc1/N=N/[C@@H]1CCCCN1, C11H16BN3O2

Rotational constants (GHz): 0.853, 0.250, 0.209

33
OB(O)c1ccccc1/N=N/[C@@H]1CCCCN1 C11H16BN3O2
O -3.8482 2.3647 2.3324
B -2.9383 1.7389 1.5301
O -3.3340 1.2678 0.3227
C -1.4680 1.6160 2.0919
C -1.1861 2.1625 3.3515
C 0.0835 2.0922 3.9054
C 1.1137 1.4651 3.2060
C 0.8702 0.9128 1.9598
C -0.4114 0.9916 1.4127
N -0.7193 0.4423 0.1226
N 0.2161 -0.1376 -0.4558
C -0.1803 -0.6586 -1.7819
C -0.1830 -2.1808 -1.7203
C 1.2266 -2.7475 -1.5895
C 2.1165 -2.1953 -2.6968
C 2.1053 -0.6770 -2.6641
N 0.7299 -0.1946 -2.7997
H -4.7104 2.3951 1.9131
H -2.5746 0.8526 -0.1159
H -1.9861 2.6476 3.8924
H 0.2746 2.5237 4.8778
H 2.1044 1.4083 3.6347
H 1.6532 0.4226 1.4015
H -1.1810 -0.2849 -2.0105
H -0.8174 -2.5017 -0.8932
H -0.6384 -2.5363 -2.6462
H 1.6434 -2.4721 -0.6182
H 1.1918 -3.8364 -1.6285
H 1.7472 -2.5321 -3.6679
H 3.1394 -2.5562 -2.5852
H 2.6781 -0.2723 -3.4975
H 2.5755 -0.3355 -1.7344
H 0.7069 0.8149 -2.8491

C[S@@](=O)[C@](N)(O)CC#N, C4H8N2O2S

Rotational constants (GHz): 2.930, 0.904, 0.825

17
C[S@@](=O)[C@](N)(O)CC#N C4H8N2O2S
C 0.1676 -1.5205 1.8814
S 0.7997 0.0740 1.3630
O 2.2130 -0.1601 0.9354
C -0.0684 0.1543 -0.2899
N -1.4566 -0.1074 -0.1280
O 0.5758 -0.7733 -1.1035
C 0.1656 1.5919 -0.7708
C -0.4687 1.8087 -2.0686
N -1.0269 1.9581 -3.0695
H 0.7531 -1.7959 2.7547
H 0.3247 -2.2407 1.0809
H -0.8815 -1.4237 2.1499
H -1.6151 -1.1051 -0.0855
H -1.9805 0.2481 -0.9191
H 1.5120 -0.7714 -0.8275
H -0.2516 2.2968 -0.0524
H 1.2379 1.7663 -0.8505